**Acidities (calculated, isolated molecules, 298.15 K, machine-learned potential, ±0.6 kcal/mol)**

**O=C(O)c1ccc2c(-c3ccccc3)c[nH]c2c1**

ion formed	atom	deprotonation enthalpy (kcal/mol)
O=C(O)c1ccc2c(-c3ccccc3)c[n-]c2c1	N	335.2
O=C([O-])c1ccc2c(-c3ccccc3)c[nH]c2c1	O	340.5

**O=C(O)c1ccc2c(C(=O)O)c[nH]c2c1**

ion formed	atom	deprotonation enthalpy (kcal/mol)
O=C(O)c1ccc2c(C(=O)O)c[n-]c2c1	N	329.1
O=C([O-])c1ccc2c(C(=O)O)c[nH]c2c1	O	338.3
O=C(O)c1ccc2c(C(=O)[O-])c[nH]c2c1	O	338.6

**O=C(O)c1ccc2c(C(F)(F)F)c[nH]c2c1**

ion formed	atom	deprotonation enthalpy (kcal/mol)
O=C(O)c1ccc2c(C(F)(F)F)c[n-]c2c1	N	329.4
O=C([O-])c1ccc2c(C(F)(F)F)c[nH]c2c1	O	336.9

**O=C(O)c1ccc2c(C3CC3)c[nH]c2c1**

ion formed	atom	deprotonation enthalpy (kcal/mol)
O=C(O)c1ccc2c(C3CC3)c[n-]c2c1	N	340.6
O=C([O-])c1ccc2c(C3CC3)c[nH]c2c1	O	342.5

**O=C(O)c1ccc2c(CO)c[nH]c2c1**

ion formed	atom	deprotonation enthalpy (kcal/mol)
O=C(O)c1ccc2c(CO)c[n-]c2c1	N	336.1
O=C([O-])c1ccc2c(CO)c[nH]c2c1	O	340.1
O=C(O)c1ccc2c(C[O-])c[nH]c2c1	O	367.4

**O=C(O)c1ccc2c(Cl)c[nH]c2c1**

ion formed	atom	deprotonation enthalpy (kcal/mol)
O=C(O)c1ccc2c(Cl)c[n-]c2c1	N	333.6
O=C([O-])c1ccc2c(Cl)c[nH]c2c1	O	339.0

**O=C(O)c1ccc2c(F)c[nH]c2c1**

ion formed	atom	deprotonation enthalpy (kcal/mol)
O=C(O)c1ccc2c(F)c[n-]c2c1	N	336.2
O=C([O-])c1ccc2c(F)c[nH]c2c1	O	339.5

**O=C(O)c1ccc2c(O)c[nH]c2c1**

ion formed	atom	deprotonation enthalpy (kcal/mol)
O=C(O)c1ccc2c(O)c[n-]c2c1	N	340.0
O=C([O-])c1ccc2c(O)c[nH]c2c1	O	340.4
O=C(O)c1ccc2c([O-])c[nH]c2c1	O	345.6

**O=C(O)c1ccc2c(S)c[nH]c2c1**

ion formed	atom	deprotonation enthalpy (kcal/mol)
O=C(O)c1ccc2c(S)c[n-]c2c1	N	334.2
O=C([O-])c1ccc2c(S)c[nH]c2c1	O	339.7

**O=Cc1c[nH]c2cc(Br)ccc12**

ion formed	atom	deprotonation enthalpy (kcal/mol)
O=Cc1c[n-]c2cc(Br)ccc12	N	328.7

**O=Cc1c[nH]c2cc(C(=O)O)ccc12**

ion formed	atom	deprotonation enthalpy (kcal/mol)
O=Cc1c[n-]c2cc(C(=O)O)ccc12	N	327.5
O=Cc1c[nH]c2cc(C(=O)[O-])ccc12	O	337.5

**O=Cc1c[nH]c2cc(C(F)(F)F)ccc12**

ion formed	atom	deprotonation enthalpy (kcal/mol)
O=Cc1c[n-]c2cc(C(F)(F)F)ccc12	N	326.2